**Computed geometry (gas phase, Å, at the energy minimum)**

20
C9H8N2O
C -0.897 -0.068 0.077
C 1.852 -0.321 -0.622
H -0.986 -2.640 -2.201
N 2.185 1.607 0.970
C 0.077 0.754 0.611
H -3.331 -2.826 -1.726
C 1.295 2.242 1.667
C -1.423 -1.983 -1.458
N 0.015 1.806 1.514
O 1.521 3.261 2.499
C 0.882 -1.153 -1.164
H 2.470 3.423 2.478
C 1.442 0.648 0.283
C -2.730 -2.099 -1.200
H -1.938 0.045 0.343
H -3.233 -1.487 -0.465
H 1.176 -1.916 -1.872
H -0.787 2.173 1.989
H 2.893 -0.419 -0.893
C -0.481 -1.048 -0.830

Structure: C=Cc1ccc2nc(O)[nH]c2c1

35
C12H17N3O3
C 0.430 1.992 2.511
H -3.260 0.919 -1.039
H 2.894 0.397 -0.160
H 0.158 -0.510 -2.633
C 1.476 -1.974 -1.754
H 1.377 -1.121 -3.760
O 1.640 1.896 2.370
O 1.905 -1.362 -0.524
H 3.157 0.068 -2.542
C 1.195 -0.837 -2.727
C -2.085 -0.444 -0.133
C 2.133 0.254 -2.219
H -1.394 1.278 1.889
N -0.412 1.072 1.972
N -0.903 -2.166 0.630
C -2.015 -2.688 0.043
C 0.817 0.765 -0.125
H 0.595 -2.582 -1.550
H -3.730 -1.734 -0.932
H 0.892 -0.506 1.598
H 0.132 3.024 4.339
H -1.764 1.493 -0.622
C -2.779 -1.646 -0.434
C 2.023 0.048 -0.720
H 0.127 4.050 2.909
H -1.296 3.055 3.288
H -2.183 -3.749 0.009
C -0.925 -0.794 0.527
H 1.837 1.258 -2.510
O 0.381 1.793 -0.593
H -0.119 -2.686 0.976
C -0.210 3.096 3.309
H 2.283 -2.618 -2.108
N -2.521 0.874 -0.356
C 0.145 0.087 1.073

Structure: CC(=O)N[C@H](C(=O)[C@@H]1CCCO1)c1[nH]ccc1N

21
C9H9ClO2
H 0.750 -2.213 1.407
C -0.046 -1.355 -0.398
C -1.376 0.432 0.779
C 0.875 0.946 0.102
C -0.433 2.607 1.270
H 1.985 -1.699 0.250
C 1.007 -2.164 0.351
H 1.796 0.655 -0.386
H -0.478 -0.976 -3.537
C -1.484 1.705 1.325
H 1.576 2.911 0.594
C 0.749 2.216 0.649
H -1.017 -1.845 -0.333
O 1.421 -1.261 -2.318
C 0.306 -1.247 -1.865
Cl -2.968 2.171 2.086
H -0.541 3.590 1.701
C -0.188 0.044 0.167
H -2.215 -0.247 0.832
O -0.791 -1.093 -2.631
H 1.072 -3.176 -0.045

Structure: C[C@H](C(=O)O)c1cccc(Cl)c1

26
C7H15NOSSi
H -0.686 -2.582 0.051
H 1.146 2.060 1.197
C -0.833 -0.316 -3.271
O 2.093 -0.354 3.002
H -0.228 -0.403 1.435
H -3.115 -0.596 0.029
H 2.418 2.914 2.865
H -1.156 0.693 -3.525
C -0.573 -2.388 -1.016
S -0.139 2.150 -0.896
H 1.223 -0.698 0.529
C -2.936 -0.428 -1.033
H -1.161 -3.135 -1.551
H 0.475 -2.545 -1.276
N 1.201 1.118 1.550
Si -1.141 -0.670 -1.472
C 2.717 1.944 3.256
C -0.160 0.588 -0.433
C 1.984 0.796 2.609
H -1.382 -1.023 -3.896
H 2.538 1.912 4.327
H -3.251 0.587 -1.274
H 0.226 -0.403 -3.514
C 0.522 0.096 0.809
H 3.784 1.806 3.092
H -3.565 -1.123 -1.593

Structure: CC(=O)NCC(=S)[Si](C)(C)C

35
C13H17N5
H -3.278 1.338 3.921
N -0.568 1.866 0.647
H -2.697 2.586 2.022
C 2.267 -1.089 -1.424
C 2.897 -2.524 -3.737
C -1.430 0.684 0.555
H 3.213 -2.683 -0.333
H -0.144 -0.630 1.710
N -3.262 1.756 1.884
C 2.950 -2.322 -1.317
C 3.255 -3.019 -2.457
H -1.798 -1.168 1.533
H -3.541 0.320 0.411
C -2.880 1.167 0.608
N 1.260 0.589 -2.830
H -1.278 0.146 -0.394
H -0.898 1.176 3.270
H -3.054 1.903 -0.180
H 1.949 -0.924 -4.820
C 0.861 1.595 0.630
C -1.178 -0.285 1.709
N 1.940 -0.380 -0.313
H -3.677 -0.015 2.873
N 0.957 1.252 -1.761
H 1.380 2.552 0.580
C 2.238 -1.331 -3.862
H -1.450 -0.393 3.851
C -1.562 0.338 3.047
C 1.916 -0.599 -2.696
H 3.149 -3.100 -4.616
H 1.165 1.098 1.549
H -0.781 2.472 -0.135
C 1.305 0.745 -0.533
C -3.003 0.839 2.992
H 3.776 -3.963 -2.386

Structure: c1ccc2nc(CN[C@H]3CCCNC3)nnc2c1

24
C7H15NS
H 2.706 0.284 -2.482
H 0.019 -1.836 1.633
C -1.809 0.084 -0.579
H -1.710 -1.941 1.295
H 3.453 -0.064 -0.915
H 0.626 -0.570 -1.828
S 2.255 2.020 -0.821
C 1.309 -0.480 -0.982
C -0.748 -1.629 0.885
H -2.225 0.341 2.082
H 1.580 -1.485 -0.662
H 1.257 0.251 1.032
H -1.526 -0.422 -1.502
C -0.789 -0.141 0.538
N 0.656 1.723 -0.273
C 0.625 0.315 0.141
H -0.545 -2.243 0.007
H -0.544 0.456 2.608
H 0.031 1.844 -1.063
C -1.224 0.644 1.775
H -2.776 -0.314 -0.271
H -1.950 1.144 -0.791
C 2.556 0.305 -1.405
H -1.227 1.714 1.578

Structure: CC(C)(C)[C@H]1CCSN1